Calculated proton affinities of CSc1cccc(OCS(C)(=O)=O)c1 (gas phase, 298.15 K, from a machine-learned potential, ±2 kJ/mol)

ion formed: atom, proton affinity (kJ/mol)
C[SH+]c1cccc(OCS(C)(=O)=O)c1: S, 835.7
CSc1cccc(OCS(C)(=O)=[OH+])c1: O, 800.8
CSc1cccc([OH+]CS(C)(=O)=O)c1: O, 785.4